# Geometry and vibrations (calculated, gas phase, Å, at the energy minimum)

## COC(=O)[C@@H]1C[C@@H](F)[C@@H]2CCS[C@@H](Cc3ccccc3)[C@@H]21, C17H21FO2S

Vibrational wavenumbers, cm⁻¹: 23, 34, 49, 71, 89, 108, 111, 120, 159, 172, 187, 206, 219, 223, 271, 283, 311, 334, 349, 383, 410, 419, 438, 459, 474, 523, 576, 619, 628, 633, 638, 686, 711, 737, 769, 779, 804, 821, 841, 842, 859, 887, 903, 916, 934, 971, 980, 987, 992, 1005, 1019, 1024, 1039, 1043, 1050, 1070, 1074, 1098, 1102, 1108, 1130, 1165, 1173, 1184, 1197, 1199, 1213, 1214, 1230, 1232, 1239, 1246, 1271, 1286, 1309, 1316, 1323, 1334, 1334, 1346, 1359, 1362, 1372, 1379, 1390, 1413, 1418, 1476, 1476, 1484, 1487, 1493, 1495, 1496, 1508, 1532, 1632, 1653, 1784, 3027, 3041, 3045, 3049, 3055, 3063, 3064, 3077, 3086, 3088, 3091, 3097, 3108, 3134, 3148, 3165, 3167, 3176, 3185, 3195, 3207
Zero-point energy: 221.6 kcal/mol
Entropy at 298.15 K (vibrations below 60 cm^-1 counted as 60): 590.3 J/(mol K)
Rotational constants (GHz): 0.402, 0.219, 0.195

42
COC(=O)[C@@H]1C[C@@H](F)[C@@H]2CCS[C@@H](Cc3ccccc3)[C@@H]21 C17H21FO2S
C -2.97 -0.42 -3.14
O -2.45 -0.55 -1.81
C -2.46 0.59 -1.10
O -2.97 1.61 -1.50
C -1.82 0.38 0.25
C -2.21 1.50 1.24
C -0.91 2.07 1.78
F -0.54 1.37 2.93
C 0.12 1.80 0.70
C 0.04 2.84 -0.41
C 0.93 2.48 -1.59
S 0.41 0.94 -2.39
C 0.48 -0.17 -0.96
C 1.93 -0.56 -0.62
C 2.01 -1.66 0.41
C 1.72 -2.97 0.04
C 1.75 -3.99 0.99
C 2.07 -3.71 2.31
C 2.36 -2.40 2.68
C 2.33 -1.39 1.73
C -0.26 0.38 0.26
H -2.36 0.29 -3.70
H -4.00 -0.08 -3.12
H -2.90 -1.41 -3.58
H -2.16 -0.59 0.59
H -2.83 1.14 2.06
H -2.76 2.28 0.71
H -0.98 3.12 2.07
H 1.13 1.82 1.14
H 0.35 3.81 -0.01
H -0.99 2.94 -0.77
H 1.98 2.41 -1.29
H 0.86 3.24 -2.37
H -0.04 -1.07 -1.31
H 2.41 -0.87 -1.54
H 2.47 0.32 -0.26
H 1.47 -3.20 -0.99
H 1.52 -5.01 0.69
H 2.09 -4.50 3.05
H 2.62 -2.18 3.71
H 2.56 -0.37 2.03
H 0.00 -0.27 1.10

## COC(=O)[C@@H]1C[C@@H](F)[C@H]2CCS[C@H](Cc3ccccc3)[C@@H]21, C17H21FO2S

Vibrational wavenumbers, cm⁻¹: 25, 30, 44, 66, 79, 113, 114, 128, 148, 178, 198, 202, 216, 234, 272, 277, 314, 344, 365, 378, 406, 412, 419, 460, 496, 514, 551, 603, 627, 631, 668, 702, 704, 714, 757, 779, 802, 818, 848, 854, 858, 865, 902, 916, 945, 959, 968, 984, 987, 1004, 1007, 1016, 1019, 1050, 1065, 1073, 1076, 1096, 1113, 1115, 1157, 1166, 1172, 1185, 1189, 1199, 1211, 1218, 1225, 1234, 1237, 1255, 1281, 1288, 1304, 1314, 1324, 1333, 1337, 1343, 1356, 1362, 1378, 1385, 1400, 1410, 1414, 1471, 1479, 1484, 1487, 1491, 1494, 1498, 1507, 1534, 1633, 1654, 1783, 3010, 3030, 3039, 3055, 3060, 3064, 3073, 3074, 3091, 3092, 3095, 3101, 3106, 3134, 3148, 3170, 3172, 3176, 3186, 3194, 3207
Zero-point energy: 221.5 kcal/mol
Entropy at 298.15 K (vibrations below 60 cm^-1 counted as 60): 591.2 J/(mol K)
Rotational constants (GHz): 0.431, 0.222, 0.162

42
COC(=O)[C@@H]1C[C@@H](F)[C@H]2CCS[C@H](Cc3ccccc3)[C@@H]21 C17H21FO2S
C -3.36 -0.54 1.35
O -2.66 0.47 0.61
C -2.42 0.15 -0.67
O -2.76 -0.89 -1.16
C -1.68 1.26 -1.38
C -1.78 1.12 -2.91
C -0.38 1.34 -3.45
F -0.16 2.72 -3.60
C 0.53 0.82 -2.35
C 1.99 1.22 -2.45
C 2.80 0.73 -1.26
S 2.18 1.33 0.33
C 0.45 0.76 0.21
C 0.37 -0.76 0.36
C 0.74 -1.21 1.75
C 1.86 -2.01 1.97
C 2.20 -2.43 3.25
C 1.43 -2.04 4.34
C 0.31 -1.24 4.13
C -0.03 -0.83 2.85
C -0.14 1.35 -1.08
H -4.33 -0.74 0.88
H -2.78 -1.46 1.38
H -3.49 -0.14 2.35
H -2.13 2.19 -1.03
H -2.09 0.10 -3.15
H -2.49 1.81 -3.35
H -0.21 0.89 -4.42
H 0.44 -0.28 -2.38
H 2.05 2.31 -2.51
H 2.43 0.82 -3.37
H 3.82 1.09 -1.31
H 2.83 -0.36 -1.25
H -0.04 1.23 1.06
H 1.03 -1.24 -0.36
H -0.64 -1.11 0.13
H 2.47 -2.31 1.13
H 3.07 -3.05 3.40
H 1.69 -2.35 5.34
H -0.30 -0.93 4.97
H -0.90 -0.20 2.69
H 0.08 2.42 -1.04

## COC(=O)[C@@H]1C[C@@H](F)[C@H]2CCS[C@H](Cc3ccccc3)[C@H]21, C17H21FO2S

Vibrational wavenumbers, cm⁻¹: 21, 33, 37, 46, 53, 89, 102, 117, 146, 154, 176, 195, 219, 241, 260, 284, 308, 342, 347, 385, 411, 414, 432, 445, 516, 528, 570, 585, 628, 634, 648, 686, 703, 713, 744, 761, 781, 819, 836, 854, 860, 899, 908, 931, 947, 962, 972, 988, 998, 1006, 1018, 1027, 1043, 1050, 1070, 1077, 1087, 1100, 1117, 1130, 1144, 1167, 1173, 1187, 1192, 1200, 1204, 1220, 1229, 1230, 1248, 1264, 1289, 1305, 1312, 1318, 1329, 1331, 1342, 1349, 1358, 1362, 1370, 1384, 1394, 1400, 1425, 1475, 1478, 1485, 1489, 1492, 1496, 1500, 1507, 1532, 1631, 1652, 1782, 3022, 3039, 3042, 3044, 3046, 3050, 3062, 3067, 3082, 3093, 3095, 3099, 3108, 3145, 3146, 3166, 3170, 3178, 3184, 3194, 3206
Zero-point energy: 221.5 kcal/mol
Entropy at 298.15 K (vibrations below 60 cm^-1 counted as 60): 599.4 J/(mol K)
Rotational constants (GHz): 0.359, 0.241, 0.203

42
COC(=O)[C@@H]1C[C@@H](F)[C@H]2CCS[C@H](Cc3ccccc3)[C@H]21 C17H21FO2S
C 3.20 -1.68 1.07
O 2.39 -1.38 -0.08
C 1.21 -2.03 -0.11
O 0.88 -2.84 0.72
C 0.32 -1.54 -1.22
C 1.03 -1.12 -2.53
C 0.70 0.37 -2.69
F 0.65 0.73 -4.03
C -0.64 0.57 -1.98
C -1.81 0.08 -2.83
C -3.10 0.05 -2.03
S -3.02 -1.17 -0.69
C -1.58 -0.53 0.20
C -1.93 0.69 1.07
C -0.77 1.10 1.94
C -0.09 2.30 1.73
C 1.01 2.64 2.51
C 1.45 1.79 3.51
C 0.78 0.59 3.73
C -0.32 0.25 2.96
C -0.39 -0.26 -0.71
H 3.40 -2.75 1.12
H 4.11 -1.12 0.93
H 2.69 -1.36 1.97
H -0.42 -2.32 -1.40
H 2.10 -1.29 -2.51
H 0.61 -1.65 -3.38
H 1.47 0.99 -2.23
H -0.79 1.62 -1.73
H -1.61 -0.92 -3.22
H -1.92 0.75 -3.69
H -3.93 -0.27 -2.66
H -3.34 1.03 -1.63
H -1.31 -1.36 0.86
H -2.23 1.53 0.44
H -2.79 0.43 1.68
H -0.43 2.97 0.95
H 1.52 3.58 2.33
H 2.31 2.05 4.11
H 1.11 -0.08 4.52
H -0.84 -0.69 3.14
H 0.35 0.29 -0.12

## FCc1cccnc1[SiH3], C6H8FNSi

Vibrational wavenumbers, cm⁻¹: 61, 115, 147, 158, 216, 306, 337, 416, 434, 505, 621, 649, 660, 686, 785, 808, 864, 938, 957, 965, 967, 1001, 1018, 1045, 1074, 1115, 1162, 1227, 1244, 1266, 1293, 1411, 1455, 1480, 1516, 1604, 1630, 2252, 2269, 2282, 3062, 3117, 3175, 3178, 3211
Zero-point energy: 78.2 kcal/mol
Entropy at 298.15 K (vibrations below 60 cm^-1 counted as 60): 390.1 J/(mol K)
Rotational constants (GHz): 1.960, 1.271, 0.811

17
FCc1cccnc1[SiH3] C6H8FNSi
F 1.33 1.60 1.56
C 0.74 1.80 0.32
C -0.17 0.66 -0.01
C -1.51 0.88 -0.29
C -2.33 -0.20 -0.58
C -1.77 -1.47 -0.57
N -0.48 -1.71 -0.30
C 0.32 -0.66 -0.02
Si 2.09 -1.15 0.38
H 1.55 1.89 -0.41
H 0.19 2.74 0.36
H -1.91 1.89 -0.27
H -3.37 -0.07 -0.80
H -2.37 -2.34 -0.79
H 2.24 -1.40 1.82
H 3.02 -0.07 -0.02
H 2.40 -2.38 -0.38

## CN[C@@H](Cc1ncccc1OCN)c1nsc(F)n1, C11H14FN5OS

Vibrational wavenumbers, cm⁻¹: 18, 26, 42, 50, 66, 78, 107, 121, 144, 155, 188, 207, 238, 257, 305, 312, 327, 373, 381, 391, 440, 454, 483, 520, 568, 582, 598, 601, 613, 690, 743, 758, 768, 793, 802, 805, 832, 856, 888, 902, 921, 961, 982, 989, 1004, 1027, 1064, 1090, 1120, 1159, 1162, 1177, 1190, 1213, 1252, 1258, 1258, 1264, 1302, 1307, 1328, 1353, 1365, 1377, 1400, 1419, 1460, 1472, 1487, 1491, 1499, 1501, 1507, 1529, 1532, 1587, 1625, 1634, 1681, 2974, 3040, 3053, 3074, 3083, 3095, 3114, 3127, 3182, 3202, 3219, 3524, 3530, 3617
Zero-point energy: 161.9 kcal/mol
Entropy at 298.15 K (vibrations below 60 cm^-1 counted as 60): 580.8 J/(mol K)
Rotational constants (GHz): 0.562, 0.189, 0.160

33
CN[C@@H](Cc1ncccc1OCN)c1nsc(F)n1 C11H14FN5OS
C -1.35 -2.08 -2.02
N -1.25 -1.50 -0.69
C 0.11 -1.20 -0.29
C 0.12 -0.63 1.13
C -0.72 0.60 1.26
N -1.87 0.50 1.92
C -2.64 1.59 2.03
C -2.30 2.82 1.50
C -1.09 2.94 0.82
C -0.29 1.82 0.70
O 0.92 1.78 0.07
C 1.39 3.01 -0.52
N 2.66 2.81 -1.12
C 1.03 -2.40 -0.35
N 2.14 -2.37 -1.04
S 2.88 -3.84 -0.88
C 1.62 -4.40 0.12
F 1.61 -5.61 0.63
N 0.68 -3.54 0.33
H -2.40 -2.27 -2.25
H -0.79 -3.02 -2.15
H -0.97 -1.37 -2.75
H -1.67 -2.11 -0.00
H 0.52 -0.46 -0.98
H -0.26 -1.38 1.82
H 1.16 -0.41 1.40
H -3.57 1.46 2.57
H -2.95 3.67 1.62
H -0.80 3.89 0.40
H 0.67 3.34 -1.27
H 1.48 3.76 0.27
H 3.34 2.51 -0.45
H 2.61 2.11 -1.85

## CS(=O)(=O)c1cncc(F)n1, C5H5FN2O2S

Vibrational wavenumbers, cm⁻¹: 39, 109, 149, 203, 216, 273, 294, 297, 367, 454, 481, 503, 543, 584, 635, 680, 754, 784, 915, 936, 971, 979, 991, 1028, 1159, 1179, 1217, 1228, 1323, 1351, 1388, 1439, 1456, 1463, 1470, 1595, 1614, 3064, 3170, 3184, 3206, 3227
Zero-point energy: 67.1 kcal/mol
Entropy at 298.15 K (vibrations below 60 cm^-1 counted as 60): 406.9 J/(mol K)
Rotational constants (GHz): 1.960, 0.686, 0.570

16
CS(=O)(=O)c1cncc(F)n1 C5H5FN2O2S
C 0.73 1.33 1.99
S 1.28 -0.16 1.22
O 1.06 -1.26 2.10
O 2.58 0.08 0.66
C 0.13 -0.35 -0.13
C -0.49 -1.57 -0.35
N -1.30 -1.74 -1.40
C -1.48 -0.70 -2.20
C -0.85 0.52 -1.93
F -1.08 1.54 -2.74
N -0.05 0.71 -0.92
H -0.27 1.17 2.38
H 1.44 1.51 2.80
H 0.76 2.13 1.26
H -0.34 -2.40 0.32
H -2.13 -0.81 -3.05